Isomers of C8H12FNO, calculated (isolated molecules, 298.15 K, machine-learned potential, ±0.5 kcal/mol)

isomer	enthalpy above the lowest of these (kcal/mol)
C=C/C=C(\C(=O)CF)N(C)C	42.5
C#CCNC(=O)[C@H](CC)CF	33.3
C=C[C@H](N/C=C/CF)C(C)=O	31.8
CCC(C)(C)c1cc(F)no1	30.5
O=C1N[C@H](CF)[C@H]1C1CCC1	25.0
C=C/C=C(/CF)C(=O)N(C)C	24.4
CC(=O)N/C(=C\CF)C1CC1	23.0
N#C[C@H]1C[C@H](CO)CC[C@@H]1F	1.4
CC(=O)N[C@H]1CCC=C1CF	0.0